# Isomers, calculated (isolated molecules, 298.15 K)

## C6H10N2O (±0.8 kJ/mol)

isomer	ΔH relative to the lowest isomer listed (kJ/mol)
N[C@H]1C(=O)N[C@H]1C1CC1	0.8
N[C@H]1C(=O)N[C@@H]1C1CC1	0.0

## C10H18O2Si (±1 kJ/mol)

isomer	ΔH relative to the lowest isomer listed (kJ/mol)
C[Si](C)(C)[C@H]1COC(=O)[C@H]1C1CC1	5.9
C[Si](C)(C)[C@H]1COC(=O)[C@@H]1C1CC1	0.0

## C5H7NO4S (±0.9 kJ/mol)

isomer	ΔH relative to the lowest isomer listed (kJ/mol)
COC(=O)CC(=O)O/N=C/S	10.4
COC(=O)CC(=O)O/N=C\S	0.0

## C9H12O2 (±2 kJ/mol)

isomer	ΔH relative to the lowest isomer listed (kJ/mol)
C#C[C@H](O)/C=C/C(=O)C(C)C	237.2
O[C@H](Cc1ccco1)C1CC1	139.6
C#C[C@H]1CC[C@H](OC(C)=O)C1	114.1
C=C[C@H]1C[C@@H](C2CC2)OC1=O	99.2
OCCOCc1ccccc1	55.0
CC(C)C(=O)Cc1ccco1	49.2
C[C@H](O)COc1ccccc1	24.8
OCCCc1cccc(O)c1	0.0

## C12H16NO2P (±1.1 kJ/mol)

isomer	ΔH relative to the lowest isomer listed (kJ/mol)
CP(C)CC(=O)/C=C(/O)c1ccc(N)cc1	59.2
CP(C)CC(=O)/C=C(\O)c1ccc(N)cc1	0.0

## C9H15F2N3O6S (±1.3 kJ/mol)

isomer	ΔH relative to the lowest isomer listed (kJ/mol)
NS(=O)(=O)[C@H]1CN[C@@]([C@H](C=O)CO)(C(F)(F)/C=N\O)OC1	12.1
NS(=O)(=O)[C@H]1CN[C@@]([C@H](C=O)CO)(C(F)(F)/C=N/O)OC1	0.0

## C4H7NO2 (±0.7 kJ/mol)

isomer	ΔH relative to the lowest isomer listed (kJ/mol)
CC(=O)N/C=C/O	25.9
CC(=O)N/C=C\O	0.0

## C12H8F3N (±1.1 kJ/mol)

isomer	ΔH relative to the lowest isomer listed (kJ/mol)
N#Cc1ccc(/C=C\C=C/C(F)(F)F)cc1	19.9
N#Cc1ccc(/C=C\C=C\C(F)(F)F)cc1	10.6
N#Cc1ccc(/C=C/C=C\C(F)(F)F)cc1	10.3
N#Cc1ccc(/C=C/C=C/C(F)(F)F)cc1	0.0